**Computed conformers (isolated molecules, atoms numbered as in the SMILES, hydrogens last, ±0.004 eV)**

N#CCCC(=O)O/N=C\c1ccco1:

conformer	shape	ΔE (eV)
1	C2-C3-C4-C5 -180°; C3-C4-C5-O6 0°; C4-C5-O7-N8 0°; C5-O7-N8-C9 -180°; N8-C9-C10-C11 0°	0.000
2	C2-C3-C4-C5 72°; C3-C4-C5-O6 6°; C4-C5-O7-N8 -2°; C5-O7-N8-C9 178°; N8-C9-C10-C11 0°	0.038
3	C2-C3-C4-C5 -179°; C3-C4-C5-O6 4°; C4-C5-O7-N8 -179°; C5-O7-N8-C9 -179°; N8-C9-C10-C11 -1°	0.057
4	C2-C3-C4-C5 -178°; C3-C4-C5-O6 100°; C4-C5-O7-N8 0°; C5-O7-N8-C9 -176°; N8-C9-C10-C11 -1°	0.075
5	C2-C3-C4-C5 -70°; C3-C4-C5-O6 -64°; C4-C5-O7-N8 171°; C5-O7-N8-C9 154°; N8-C9-C10-C11 -7°	0.099

CS[C@H]1C=CCC[C@H]1C=O:

conformer	shape	ΔE (eV)
1	C1-S2-C3-C4 -64°; C7-C8-C9-O10 -1°	0.000
2	C1-S2-C3-C4 134°; C7-C8-C9-O10 -171°	0.011
3	C1-S2-C3-C4 68°; C7-C8-C9-O10 -13°	0.045
4	C1-S2-C3-C4 167°; C7-C8-C9-O10 -31°	0.062
5	C1-S2-C3-C4 77°; C7-C8-C9-O10 -20°	0.072

CS[C@H]1C=CCC[C@@H]1C=O:

conformer	shape	ΔE (eV)
1	C1-S2-C3-C4 160°; C7-C8-C9-O10 16°	0.000
2	C1-S2-C3-C4 -63°; C7-C8-C9-O10 90°	0.004
3	C1-S2-C3-C4 -55°; C7-C8-C9-O10 9°	0.008
4	C1-S2-C3-C4 125°; C7-C8-C9-O10 -106°	0.025
5	C1-S2-C3-C4 -59°; C7-C8-C9-O10 -130°	0.032

C1CCC(CO[C@H]2CS[C@]34CCCC[C@H]3CSC[C@H]4C2)C1:

conformer	shape	ΔE (eV)
1	C3-C4-C5-O6 -62°; C4-C5-O6-C7 -178°; C5-O6-C7-C8 158°; O6 on C7 equatorial; C11 on C10 axial; C15 on C10 equatorial; C18 on C19 equatorial; S9 on C10 axial; C19 on C10 equatorial; C16 on C15 axial; S9 on C10 equatorial; C11 on C10 axial; C14 on C15 equatorial; C20 on C19 equatorial	0.000
2	C3-C4-C5-O6 176°; C4-C5-O6-C7 80°; C5-O6-C7-C8 86°; O6 on C7 equatorial; C11 on C10 axial; C15 on C10 equatorial; C18 on C19 equatorial; S9 on C10 axial; C19 on C10 equatorial; C16 on C15 axial; S9 on C10 equatorial; C11 on C10 axial; C14 on C15 equatorial; C20 on C19 equatorial	0.029
3	C3-C4-C5-O6 -60°; C4-C5-O6-C7 -86°; C5-O6-C7-C8 149°; O6 on C7 equatorial; C11 on C10 axial; C15 on C10 equatorial; C18 on C19 equatorial; S9 on C10 axial; C19 on C10 equatorial; C16 on C15 axial; S9 on C10 equatorial; C11 on C10 axial; C14 on C15 equatorial; C20 on C19 equatorial	0.038
4	C3-C4-C5-O6 176°; C4-C5-O6-C7 115°; C5-O6-C7-C8 166°; O6 on C7 equatorial; C11 on C10 axial; C15 on C10 equatorial; C18 on C19 equatorial; S9 on C10 axial; C19 on C10 equatorial; C16 on C15 axial; S9 on C10 equatorial; C11 on C10 axial; C14 on C15 equatorial; C20 on C19 equatorial	0.064
5	C3-C4-C5-O6 -75°; C4-C5-O6-C7 79°; C5-O6-C7-C8 69°; O6 on C7 equatorial; C11 on C10 axial; C15 on C10 equatorial; C18 on C19 equatorial; S9 on C10 axial; C19 on C10 equatorial; C16 on C15 axial; S9 on C10 equatorial; C11 on C10 axial; C14 on C15 equatorial; C20 on C19 equatorial	0.091